Conformers (calculated, isolated molecules, atoms numbered as in the SMILES, hydrogens last, ±0.004 eV)

C#C/C=C/[C@@]12CC[C@H](C=C)[C@@H]1S[C@@H](NC)CC2:

conformer: shape, energy above the lowest (eV)
1: C3-C4-C5-C6 -129°; C7-C8-C9-C10 9°; S12-C13-N14-C15 -64°; C4 on C5 axial; C6 on C5 equatorial; C8 on C11 axial; N14 on C13 equatorial, 0.000
2: C3-C4-C5-C6 33°; C7-C8-C9-C10 8°; S12-C13-N14-C15 -64°; C4 on C5 axial; C6 on C5 equatorial; C8 on C11 axial; N14 on C13 equatorial, 0.040
3: C3-C4-C5-C6 -130°; C7-C8-C9-C10 144°; S12-C13-N14-C15 65°; C4 on C5 axial; C6 on C5 equatorial; C8 on C11 axial; N14 on C13 equatorial, 0.073
4: C3-C4-C5-C6 -10°; C7-C8-C9-C10 10°; S12-C13-N14-C15 56°, 0.075
5: C3-C4-C5-C6 -127°; C7-C8-C9-C10 9°; S12-C13-N14-C15 -73°, 0.098

C#C/C=C\C1CCCC1:

1: C3-C4-C5-C6 -122°, 0.000
2: C3-C4-C5-C6 124°, 0.048
3: C3-C4-C5-C6 -66°, 0.094
4: C3-C4-C5-C6 -13°, 0.126
5: C3-C4-C5-C6 3°, 0.145

C#C/C=C/[C@H]1O[C@H]2CCC[C@H]2[C@@H]1C:

1: C3-C4-C5-O6 -122°, 0.000
2: C3-C4-C5-O6 132°, 0.022
3: C3-C4-C5-O6 -2°, 0.024
4: C3-C4-C5-O6 3°, 0.075
5: C3-C4-C5-O6 124°, 0.117

C#C/C=C/[C@H]1O[C@H]2CCC[C@@H]2[C@H]1C:

1: C3-C4-C5-O6 -7°, 0.000
2: C3-C4-C5-O6 124°, 0.035

C#C/C=C/[C@H]1O[C@@H]2CCC[C@H]2[C@@H]1C:

1: C3-C4-C5-O6 -2°, 0.000
2: C3-C4-C5-O6 127°, 0.011
3: C3-C4-C5-O6 -137°, 0.074

C#C/C=C/[C@H]1O[C@@H]2CCC[C@@H]2[C@@H]1C:

1: C3-C4-C5-O6 -5°, 0.000
2: C3-C4-C5-O6 -4°, 0.007
3: C3-C4-C5-O6 9°, 0.054
4: C3-C4-C5-O6 -124°, 0.093
5: C3-C4-C5-O6 -121°, 0.097